A distorted molecule: computed forces (kcal/mol/Å, ±0.2) and positions (Å); atoms in the order of the SMILES, hydrogens last

# C=C(C)/C=C\OC(C)=O

Energy above the relaxed shape: 209.4 kcal/mol

atom,Fx (kcal/mol/Å),Fy (kcal/mol/Å),Fz (kcal/mol/Å),x (Å),y (Å),z (Å)
C1,-435.0,310.5,-521.8,0.663,-3.244,0.368
C2,27.9,-94.1,50.3,0.268,-1.900,0.099
C3,134.9,49.5,-6.7,-0.660,-1.522,-1.037
C4,-80.6,193.3,-47.0,0.877,-1.090,1.107
C5,-39.4,-235.0,-100.4,0.696,0.383,1.263
O6,-21.3,104.1,2.9,-0.036,0.945,0.299
C7,83.7,81.3,46.2,-0.115,2.378,0.391
C8,-278.3,99.8,551.0,-0.846,3.009,-0.814
O9,-68.8,-120.3,-85.0,0.486,3.174,1.259
H10,7.0,28.0,34.4,0.323,-3.983,-0.471
H11,386.6,-286.9,432.4,1.119,-3.631,0.863
H12,-64.3,20.3,20.5,-1.471,-0.981,-0.760
H13,-30.0,-38.8,13.8,-0.017,-0.680,-1.581
H14,-18.4,-28.3,-21.8,-0.725,-2.325,-1.696
H15,59.8,-45.1,66.4,1.493,-1.491,1.764
H16,74.0,88.8,97.0,1.219,0.886,1.880
H17,12.1,25.2,-33.8,-1.806,2.438,-0.594
H18,246.9,-99.5,-471.6,-0.466,2.861,-1.505
H19,3.4,-52.9,-26.4,-0.961,4.127,-0.475

Bond to hydrogen, length, relaxed length, force on H away from its neighbour:
C1–H10 1.169 1.082 -44.4
C1–H11 0.776 1.081 645.8
C3–H12 1.013 1.089 67.9
C3–H13 1.191 1.089 -49.9
C3–H14 1.041 1.088 36.8
C4–H15 0.986 1.082 100.0
C5–H16 0.952 1.077 150.4
C8–H17 1.138 1.087 -29.4
C8–H18 0.802 1.088 541.4
C8–H19 1.174 1.083 -58.3